**Geometry (computed, gas phase, Å, at the energy minimum)**

**Nc1ncc(C2CC2)cn1, C7H9N3**

Rotational constants (GHz): 4.292, 0.785, 0.701

19
Nc1ncc(C2CC2)cn1
N -0.458 -3.638 1.139
C -0.403 -2.348 0.690
N 0.801 -1.760 0.693
C 0.827 -0.489 0.305
C -0.304 0.220 -0.091
C -0.282 1.635 -0.525
C 0.672 2.615 0.108
C 0.887 2.176 -1.309
C -1.486 -0.513 -0.059
N -1.558 -1.785 0.323
H -1.279 -4.154 0.884
H 0.414 -4.134 1.150
H 1.806 -0.021 0.307
H -1.253 2.027 -0.793
H 1.338 2.229 0.865
H 0.318 3.620 0.282
H 1.698 1.491 -1.509
H 0.682 2.882 -2.099
H -2.421 -0.053 -0.361

**C1CN[C@@]23SCC[C@H]2C[C@@H]3OC1, C9H15NOS**

Rotational constants (GHz): 1.341, 0.780, 0.663

27
C1CN[C@@]23SCC[C@H]2C[C@@H]3OC1
C -2.376 0.436 -0.991
C -1.184 -0.135 -1.796
N 0.185 0.232 -1.355
C 0.252 -0.116 0.053
S 0.290 -1.949 0.263
C 2.162 -1.874 0.276
C 2.653 -0.396 0.388
C 1.421 0.254 0.962
C 0.795 1.617 1.337
C -0.523 1.088 0.707
O -1.686 0.808 1.410
C -2.515 0.063 0.499
H -2.466 1.516 -1.117
H -3.259 0.005 -1.471
H -1.288 -1.227 -1.773
H -1.292 0.187 -2.831
H 0.827 -0.338 -1.896
H 2.489 -2.450 1.139
H 2.528 -2.361 -0.623
H 2.907 0.008 -0.592
H 3.535 -0.346 1.024
H 1.198 -0.323 1.862
H 0.796 1.819 2.404
H 1.141 2.492 0.792
H -0.759 1.752 -0.117
H -3.538 0.241 0.821
H -2.293 -1.002 0.622

**C1CN[C@@]23SCC[C@H]2C[C@H]3OC1, C9H15NOS**

Rotational constants (GHz): 1.428, 0.734, 0.615

27
C1CN[C@@]23SCC[C@H]2C[C@H]3OC1
C -1.301 -0.278 -2.450
C -0.393 0.808 -1.899
N -0.421 0.905 -0.437
C 0.380 -0.110 0.215
S 2.173 0.078 -0.113
C 2.307 1.232 1.352
C 0.954 1.295 2.119
C 0.332 -0.024 1.736
C -1.035 -0.737 1.704
C -0.498 -1.394 0.403
O -1.472 -1.730 -0.532
C -1.037 -1.660 -1.880
H -1.171 -0.313 -3.535
H -2.344 -0.031 -2.245
H 0.634 0.639 -2.251
H -0.713 1.772 -2.293
H -0.055 1.813 -0.184
H 2.624 2.208 0.995
H 3.087 0.830 1.994
H 1.140 1.404 3.186
H 0.353 2.145 1.796
H 1.031 -0.790 2.084
H -1.273 -1.395 2.534
H -1.866 -0.084 1.459
H 0.151 -2.247 0.624
H -1.611 -2.408 -2.426
H 0.024 -1.927 -1.956